Computed tautomers (isolated molecules, 298.15 K, from a machine-learned potential, ±0.3 kcal/mol):

tautomer A: tautomer B, ΔH (A to B) (kcal/mol), ΔG (A to B) (kcal/mol), B at equilibrium (%)
[O-][N+](O)=CC=CCO: O=[N+]([O-])CC=CCO, -6.9, -6.1, >99
[O-][N+](O)=CC=CF: O=[N+]([O-])CC=CF, -5.9, -6.1, >99
O=CCC=[N+]([O-])O: O=[N+]([O-])CC=CO, -6.5, -5.2, >99
O=CCC[N+](=O)[O-]: O=[N+]([O-])CC=CO, 6.1, 6.8, <1
[O-][N+](O)=CC=CO: O=[N+]([O-])CC=CO, -4.3, -4.4, >99